Vibrations, calculated (isolated molecules, harmonic):

C=CN1CC[C@@H]([P@@](C)CO)[C@H](S)C1, C9H18NOPS:

Vibrational wavenumbers, cm⁻¹: 44, 55, 93, 109, 144, 167, 177, 188, 203, 216, 238, 244, 255, 286, 305, 323, 338, 351, 395, 443, 473, 505, 602, 675, 709, 716, 726, 790, 810, 829, 837, 882, 908, 920, 941, 954, 991, 1002, 1022, 1044, 1065, 1090, 1108, 1130, 1170, 1192, 1204, 1223, 1254, 1258, 1273, 1302, 1316, 1318, 1333, 1352, 1369, 1382, 1388, 1389, 1424, 1466, 1470, 1477, 1484, 1493, 1501, 1507, 1680, 2685, 2934, 2943, 3010, 3011, 3030, 3039, 3053, 3057, 3091, 3096, 3111, 3122, 3158, 3162, 3178, 3266, 3830
Zero-point energy: 164.8 kcal/mol
Entropy at 298.15 K (vibrations below 60 cm^-1 counted as 60): 516.6 J/(mol K)
Rotational constants (GHz): 0.894, 0.402, 0.296

C=CN1CC[C@@H]([P@](C)CO)[C@@H](S)C1, C9H18NOPS:

Vibrational wavenumbers, cm⁻¹: 42, 63, 93, 99, 133, 158, 162, 166, 187, 216, 232, 244, 263, 297, 316, 322, 345, 385, 393, 491, 516, 567, 598, 667, 698, 710, 714, 772, 798, 830, 853, 877, 902, 912, 917, 968, 979, 998, 1011, 1052, 1061, 1068, 1088, 1128, 1174, 1181, 1208, 1223, 1242, 1274, 1303, 1308, 1323, 1327, 1338, 1340, 1369, 1386, 1390, 1393, 1426, 1466, 1473, 1476, 1488, 1490, 1491, 1506, 1681, 2693, 2938, 2943, 2976, 3000, 3026, 3042, 3065, 3087, 3094, 3095, 3099, 3114, 3129, 3163, 3178, 3267, 3815
Zero-point energy: 164.8 kcal/mol
Entropy at 298.15 K (vibrations below 60 cm^-1 counted as 60): 517.0 J/(mol K)
Rotational constants (GHz): 1.090, 0.383, 0.319

C=CN1CC[C@@H]([P@](C)CO)[C@H](S)C1, C9H18NOPS:

Vibrational wavenumbers, cm⁻¹: 40, 59, 78, 92, 134, 151, 172, 194, 215, 228, 237, 256, 260, 270, 302, 317, 343, 355, 396, 401, 468, 505, 600, 698, 708, 719, 765, 800, 806, 830, 831, 864, 891, 916, 944, 945, 990, 1000, 1020, 1055, 1065, 1093, 1106, 1130, 1163, 1174, 1190, 1225, 1232, 1274, 1302, 1307, 1314, 1326, 1333, 1356, 1374, 1384, 1390, 1392, 1428, 1466, 1471, 1476, 1489, 1495, 1498, 1508, 1681, 2694, 2937, 2942, 2996, 3030, 3033, 3036, 3069, 3090, 3092, 3094, 3103, 3119, 3138, 3164, 3179, 3267, 3828
Zero-point energy: 164.8 kcal/mol
Entropy at 298.15 K (vibrations below 60 cm^-1 counted as 60): 520.4 J/(mol K)
Rotational constants (GHz): 1.097, 0.342, 0.276

C=CN1CC[C@@]23[C@@H](CCO)CCC[C@@H]2C[C@H](N)[C@H]13, C15H26N2O:

Vibrational wavenumbers, cm⁻¹: 50, 68, 92, 124, 133, 136, 155, 174, 203, 216, 225, 241, 267, 285, 303, 319, 342, 372, 409, 439, 455, 473, 510, 518, 568, 593, 619, 631, 638, 697, 725, 734, 800, 812, 837, 845, 857, 878, 904, 923, 931, 939, 961, 964, 986, 989, 997, 1008, 1013, 1036, 1049, 1072, 1080, 1108, 1110, 1121, 1133, 1142, 1160, 1174, 1191, 1210, 1226, 1234, 1240, 1254, 1258, 1270, 1282, 1293, 1294, 1304, 1312, 1322, 1340, 1344, 1346, 1360, 1362, 1365, 1372, 1379, 1381, 1388, 1401, 1424, 1430, 1438, 1471, 1481, 1487, 1489, 1495, 1504, 1506, 1514, 1529, 1537, 1646, 1680, 2873, 3009, 3014, 3014, 3024, 3025, 3027, 3030, 3035, 3046, 3048, 3052, 3066, 3070, 3080, 3082, 3091, 3102, 3104, 3116, 3150, 3172, 3265, 3472, 3556, 3645
Zero-point energy: 251.7 kcal/mol
Entropy at 298.15 K (vibrations below 60 cm^-1 counted as 60): 538.2 J/(mol K)
Rotational constants (GHz): 0.540, 0.383, 0.341

C=CN1CC[C@@H]2[C@@H](C)C[C@@]2(C(=O)Nc2ccncn2)C1, C15H20N4O:

Vibrational wavenumbers, cm⁻¹: 32, 43, 61, 75, 91, 139, 157, 175, 182, 212, 233, 239, 243, 265, 304, 335, 361, 375, 385, 390, 413, 462, 506, 524, 558, 563, 574, 630, 673, 688, 712, 762, 775, 795, 818, 833, 846, 854, 876, 885, 893, 918, 937, 972, 980, 988, 995, 1005, 1017, 1021, 1024, 1042, 1067, 1090, 1113, 1126, 1143, 1157, 1178, 1189, 1195, 1212, 1218, 1228, 1231, 1235, 1260, 1273, 1298, 1322, 1328, 1338, 1341, 1350, 1366, 1378, 1390, 1413, 1418, 1424, 1450, 1464, 1480, 1492, 1498, 1501, 1504, 1508, 1513, 1560, 1616, 1634, 1682, 1736, 2960, 2971, 2977, 3026, 3050, 3059, 3075, 3086, 3090, 3101, 3107, 3111, 3156, 3168, 3180, 3180, 3188, 3267, 3268, 3404
Zero-point energy: 213.3 kcal/mol
Entropy at 298.15 K (vibrations below 60 cm^-1 counted as 60): 558.6 J/(mol K)
Rotational constants (GHz): 0.491, 0.254, 0.193

C=CN1CC[C@@H]2[C@@H](C)C[C@]2(C(=O)Nc2ccncn2)C1, C15H20N4O:

Vibrational wavenumbers, cm⁻¹: 29, 41, 49, 54, 81, 118, 154, 163, 179, 209, 219, 244, 246, 260, 309, 330, 353, 373, 381, 384, 398, 431, 494, 516, 555, 562, 590, 656, 679, 695, 726, 737, 776, 794, 812, 824, 838, 848, 874, 890, 892, 920, 937, 953, 976, 988, 996, 1005, 1014, 1024, 1028, 1047, 1076, 1090, 1095, 1107, 1143, 1156, 1169, 1187, 1195, 1206, 1220, 1240, 1250, 1255, 1268, 1283, 1293, 1322, 1327, 1330, 1340, 1347, 1370, 1380, 1395, 1398, 1416, 1418, 1424, 1464, 1488, 1493, 1494, 1502, 1505, 1518, 1525, 1561, 1618, 1636, 1677, 1743, 2973, 3012, 3028, 3037, 3042, 3046, 3062, 3064, 3094, 3104, 3107, 3108, 3134, 3173, 3181, 3182, 3189, 3264, 3268, 3442
Zero-point energy: 213.1 kcal/mol
Entropy at 298.15 K (vibrations below 60 cm^-1 counted as 60): 565.3 J/(mol K)
Rotational constants (GHz): 0.526, 0.235, 0.182